# Effects of one substituent, calculated (isolated molecules, 298.15 K, from a machine-learned potential, ±1.8 kJ/mol)

## Bond dissociation enthalpy

| substituent | molecule | product | bond dissociation enthalpy (kJ/mol) |
| --- | --- | --- | --- |
| H | O=CCS | O=C[CH]S + [H] | 337 |
| benzyl | O=C(CS)Cc1ccccc1 | O=C([CH]S)Cc1ccccc1 + [H] | 343 |
| allyl | C=CCC(=O)CS | C=CCC(=O)[CH]S + [H] | 341 |
| methoxycarbonyl | COC(=O)C(=O)CS | COC(=O)C(=O)[CH]S + [H] | 333 |
| amino | NC(=O)CS | NC(=O)[CH]S + [H] | 359 |

| substituent | molecule | product | bond dissociation enthalpy (kJ/mol) |
| --- | --- | --- | --- |
| methoxymethyl | COCC(N)C(=O)NCC(=O)O | COCC(N)C(=O)N[CH]C(=O)O + [H] | 351 |
| acetoxy | CC(=O)OC(N)C(=O)NCC(=O)O | CC(=O)OC(N)C(=O)N[CH]C(=O)O + [H] | 361 |
| chloro | NC(Cl)C(=O)NCC(=O)O | NC(Cl)C(=O)N[CH]C(=O)O + [H] | 355 |
| methylsulfonyl | CS(=O)(=O)C(N)C(=O)NCC(=O)O | CS(=O)(=O)C(N)C(=O)N[CH]C(=O)O + [H] | 372 |
| fluoro | NC(F)C(=O)NCC(=O)O | NC(F)C(=O)N[CH]C(=O)O + [H] | 356 |

## Proton affinity

| substituent | molecule | product | proton affinity (kJ/mol) |
| --- | --- | --- | --- |
| H | O=C(CO)CCCl | OCC(=[OH+])CCCl | 821 |
| 2-hydroxyethyl | O=C(CCCl)C(O)CCO | OCCC(O)C(=[OH+])CCCl | 867 |
| chloromethyl | O=C(CCCl)C(O)CCl | OC(CCl)C(=[OH+])CCCl | 812 |
| methoxycarbonyl | COC(=O)C(O)C(=O)CCCl | COC(=O)C(O)C(=[OH+])CCCl | 840 |
| mercapto | O=C(CCCl)C(O)S | OC(S)C(=[OH+])CCCl | 817 |